Computed positions (Å) and forces (eV/Å, ±0.009), distorted molecules. Atoms in the order of the SMILES, hydrogens last

**CC[C@H]1NC(=O)[C@H]1C1CCC1**

Energy above the relaxed shape: 0.377 eV

atom x y z Fx Fy Fz
C1 -2.493 -1.313 0.660 -0.819 1.476 1.169
C2 -1.108 -1.777 0.482 1.722 -0.247 2.326
C3 -0.157 -1.014 1.457 1.244 -0.256 -2.169
N4 1.296 -1.461 1.380 -1.424 0.060 0.194
C5 1.782 -0.214 1.078 0.864 -0.865 0.728
O6 2.925 0.166 1.002 -0.204 0.302 -0.297
C7 0.401 0.390 0.998 -0.724 0.927 1.452
C8 0.033 0.991 -0.310 1.226 -0.376 -1.866
C9 0.836 2.241 -0.746 -0.633 0.531 -0.216
C10 0.811 1.757 -2.222 -0.179 -0.746 0.936
C11 0.545 0.320 -1.683 -0.890 0.974 1.097
H12 -3.170 -1.811 0.038 -1.016 -0.819 -1.007
H13 -2.866 -1.440 1.691 0.319 -0.113 -0.281
H14 -2.611 -0.242 0.456 0.144 -0.130 -0.074
H15 -1.016 -2.826 0.796 -0.113 0.062 -0.312
H16 -0.729 -1.688 -0.504 0.216 0.095 -0.948
H17 -0.553 -1.004 2.447 -0.194 -0.066 0.752
H18 1.753 -2.294 1.735 -0.034 0.352 -0.102
H19 0.261 1.185 1.795 0.209 -0.907 -0.691
H20 -1.012 1.157 -0.406 -0.938 0.239 0.056
H21 0.415 3.226 -0.504 -0.047 -0.257 -0.174
H22 1.821 2.216 -0.330 0.692 -0.200 0.175
H23 -0.070 2.122 -2.723 -0.157 0.236 -0.323
H24 1.701 1.871 -2.825 0.082 0.223 -0.112
H25 -0.184 -0.315 -2.174 0.111 -0.051 -0.268
H26 1.463 -0.194 -1.491 0.544 -0.448 -0.042

Bond to hydrogen, length, relaxed length, force on H away from its neighbour:
C1–H12 1.046 1.089 1.647
C1–H13 1.104 1.090 -0.357
C1–H14 1.097 1.090 -0.129
C2–H15 1.099 1.093 -0.158
C2–H16 1.060 1.088 0.967
C3–H17 1.066 1.094 0.770
N4–H18 1.014 1.007 -0.340
C7–H19 1.134 1.092 -1.147
C8–H20 1.062 1.092 0.955
C9–H21 1.098 1.089 -0.251
C9–H22 1.070 1.089 0.710
C10–H23 1.077 1.090 0.359
C10–H24 1.081 1.085 0.153
C11–H25 1.084 1.089 0.077
C11–H26 1.069 1.091 0.675

**CN(C)/N=C/C=C/C(=O)O**

Energy above the relaxed shape: 10.718 eV

atom x y z Fx Fy Fz
C1 -1.036 0.061 2.529 -8.072 5.459 -3.818
N2 -1.483 0.741 1.125 -2.539 -1.335 6.265
C3 -3.003 0.506 1.027 3.759 -3.335 11.879
N4 -0.676 0.667 0.096 -30.660 13.185 -0.207
C5 0.257 0.227 0.044 28.628 -11.870 -7.276
C6 1.050 0.001 -1.249 -13.194 4.303 -0.553
C7 2.205 -0.167 -1.534 9.558 -4.712 5.279
C8 2.763 -0.495 -2.744 -0.276 1.423 -3.817
O9 2.132 -0.285 -3.785 1.845 -1.064 0.572
O10 4.053 -0.855 -2.615 0.443 -1.025 -5.860
H11 -1.120 -0.862 2.532 0.240 -8.820 -0.600
H12 -0.279 0.483 2.810 9.076 3.674 2.455
H13 -1.684 0.317 3.383 -0.809 0.641 -0.946
H14 -3.452 1.151 2.005 1.312 -1.594 -2.320
H15 -3.165 1.075 0.366 -3.723 6.580 -10.097
H16 -3.437 -0.470 1.247 0.520 -0.179 -1.136
H17 0.750 -0.294 0.656 3.614 -3.852 6.399
H18 0.324 0.175 -2.105 0.806 -0.001 0.672
H19 2.740 -0.729 -0.627 -0.009 1.957 -1.461
H20 4.278 -1.016 -3.726 -0.518 0.567 4.568

Bond to hydrogen, length, relaxed length, force on H away from its neighbour:
C1–H11 0.927 1.096 8.760
C1–H12 0.911 1.089 10.000
C1–H13 1.102 1.086 -0.108
C3–H14 1.255 1.087 -3.097
C3–H15 0.887 1.085 12.424
C3–H16 1.091 1.095 -0.276
C5–H17 0.943 1.086 8.171
C6–H18 1.136 1.083 -1.022
C7–H19 1.194 1.080 -2.036
O10–H20 1.145 0.965 -4.614